Bond strengths, calculated (isolated molecules, 298.15 K, ±0.5 kcal/mol)

COC(O)Cc1ccc(C)cc1:

bond	radicals formed	bond dissociation enthalpy (kcal/mol)
C-O	methyl radical ([CH3]) + Cc1ccc(CC([O])O)cc1	84.8
C-O	methoxy radical (C[O]) + Cc1ccc(C[CH]O)cc1	91.0
C-O	CO[CH]Cc1ccc(C)cc1 + hydroxyl radical ([OH])	100.4
C-C	CO[CH]O + [CH2]c1ccc(C)cc1	78.0
C-C	[CH2]C(O)OC + Cc1cc[c]cc1	105.3
C-C	COC(O)Cc1cc[c]cc1 + methyl radical ([CH3])	103.3
C-H	[CH2]OC(O)Cc1ccc(C)cc1 + hydrogen atom ([H])	96.9
C-H	CO[C](O)Cc1ccc(C)cc1 + hydrogen atom ([H])	97.7
O-H	COC([O])Cc1ccc(C)cc1 + hydrogen atom ([H])	106.9
C-H	COC(O)[CH]c1ccc(C)cc1 + hydrogen atom ([H])	93.1
C-H	COC(O)Cc1[c]cc(C)cc1 + hydrogen atom ([H])	113.2
C-H	COC(O)Cc1c[c]c(C)cc1 + hydrogen atom ([H])	112.4
C-H	[CH2]c1ccc(CC(O)OC)cc1 + hydrogen atom ([H])	90.3

COC(=S)CCc1ccccc1:

bond	radicals formed	bond dissociation enthalpy (kcal/mol)
C-O	methyl radical ([CH3]) + [O]C(=S)CCc1ccccc1	63.1
C-O	methoxy radical (C[O]) + S=[C]CCc1ccccc1	95.5
C-C	CO[C]=S + [CH2]Cc1ccccc1	91.0
C-C	[CH2]C(=S)OC + benzyl radical ([CH2]c1ccccc1)	67.8
C-C	[CH2]CC(=S)OC + phenyl radical ([c]1ccccc1)	104.1
C-H	[CH2]OC(=S)CCc1ccccc1 + hydrogen atom ([H])	99.5
C-H	COC(=S)[CH]Cc1ccccc1 + hydrogen atom ([H])	88.5
C-H	COC(=S)C[CH]c1ccccc1 + hydrogen atom ([H])	89.7
C-H	COC(=S)CCc1[c]cccc1 + hydrogen atom ([H])	112.4
C-H	COC(=S)CCc1c[c]ccc1 + hydrogen atom ([H])	112.5
C-H	COC(=S)CCc1cc[c]cc1 + hydrogen atom ([H])	112.8

CC(C)N1CCN(N(C)C)CC1:

bond	radicals formed	bond dissociation enthalpy (kcal/mol)
C-C	methyl radical ([CH3]) + C[CH]N1CCN(N(C)C)CC1	75.0
C-N	isopropyl radical (C[CH]C) + CN(C)N1CC[N]CC1	73.0
N-N	CC(C)N1CC[N]CC1 + C[N]C	51.8
C-N	C[N]N1CCN(C(C)C)CC1 + methyl radical ([CH3])	57.7
C-H	[CH2]C(C)N1CCN(N(C)C)CC1 + hydrogen atom ([H])	95.7
C-H	C[C](C)N1CCN(N(C)C)CC1 + hydrogen atom ([H])	86.0
C-H	CC(C)N1[CH]CN(N(C)C)CC1 + hydrogen atom ([H])	86.2
C-H	CC(C)N1C[CH]N(N(C)C)CC1 + hydrogen atom ([H])	87.3
C-H	[CH2]N(C)N1CCN(C(C)C)CC1 + hydrogen atom ([H])	86.5

CC(C)(C)COB(O)O:

bond	radicals formed	bond dissociation enthalpy (kcal/mol)
C-C	methyl radical ([CH3]) + C[C](C)COB(O)O	88.9
C-C	tert-butyl radical (C[C](C)C) + [CH2]OB(O)O	86.2
C-O	[CH2]C(C)(C)C + [O]B(O)O	98.2
B-O	CC(C)(C)C[O] + O[B]O	135.4
B-O	CC(C)(C)CO[B]O + hydroxyl radical ([OH])	148.0
C-H	[CH2]C(C)(C)COB(O)O + hydrogen atom ([H])	102.6
C-H	CC(C)(C)[CH]OB(O)O + hydrogen atom ([H])	97.4
O-H	CC(C)(C)COB([O])O + hydrogen atom ([H])	119.7